Bonds broken and formed (calculated, isolated molecules, 298.15 K, bond dissociation enthalpies in kcal/mol, from a machine-learned potential, ±0.6 kcal/mol):

COC(=O)CNC(=O)C(N)CO + water (O) -> COC(=O)CO + NC(=O)C(N)CO; broken C-N in COC(=O)CNC(=O)C(N)CO 94.9, O-H in water (O) 118.6; formed C-O in COC(=O)CO 90.9, N-H in NC(=O)C(N)CO 115.0; ΔH 213.5 - 205.9 = 7.6 kcal/mol